## Vibrations, computed (gas phase, harmonic)

### C=Cc1ccc2cc(C(F)(F)F)oc2c1, C11H7F3O

Frequencies (harmonic, cm-1): 29, 40, 72, 112, 155, 213, 234, 280, 299, 343, 395, 431, 444, 472, 547, 556, 564, 602, 630, 698, 714, 742, 761, 764, 824, 838, 855, 887, 926, 940, 966, 971, 1016, 1042, 1096, 1137, 1173, 1194, 1211, 1221, 1250, 1304, 1319, 1343, 1374, 1394, 1448, 1475, 1524, 1620, 1655, 1669, 1682, 3154, 3162, 3194, 3204, 3210, 3249, 3274
Zero-point energy: 406 kJ/mol
Entropy at 298.15 K (vibrations below 60 cm^-1 counted as 60): 460.0 J/(mol K)
Rotational constants (GHz): 2.007, 0.275, 0.252

### CS(=O)(=O)[C@@H](O[C@@H]1CCCSC1)[C@@H]1CC[C@H](C(N)=O)N1, C12H22N2O4S2

Frequencies (harmonic, cm-1): 27, 32, 40, 43, 56, 70, 91, 119, 142, 157, 168, 174, 198, 206, 224, 245, 257, 272, 277, 313, 332, 347, 350, 402, 416, 431, 454, 492, 507, 538, 561, 576, 621, 690, 692, 708, 731, 755, 790, 791, 819, 838, 853, 869, 891, 913, 936, 953, 964, 967, 973, 978, 1000, 1029, 1053, 1067, 1082, 1090, 1104, 1104, 1113, 1147, 1149, 1161, 1185, 1200, 1224, 1229, 1245, 1269, 1274, 1288, 1297, 1299, 1316, 1324, 1335, 1336, 1347, 1352, 1366, 1372, 1385, 1390, 1398, 1417, 1423, 1453, 1466, 1470, 1472, 1488, 1495, 1508, 1510, 1522, 1630, 1761, 3020, 3029, 3035, 3036, 3036, 3039, 3046, 3051, 3063, 3064, 3071, 3082, 3097, 3107, 3110, 3122, 3123, 3175, 3197, 3450, 3610, 3748
Zero-point energy: 925 kJ/mol
Entropy at 298.15 K (vibrations below 60 cm^-1 counted as 60): 631.2 J/(mol K)
Rotational constants (GHz): 0.316, 0.231, 0.145

### CS(=O)(=O)[C@@H](O[C@H]1CCCSC1)[C@@H]1CC[C@@H](C(N)=O)N1, C12H22N2O4S2

Frequencies (harmonic, cm-1): 11, 32, 43, 51, 58, 65, 86, 105, 124, 128, 163, 193, 223, 229, 232, 265, 280, 285, 316, 332, 340, 362, 376, 407, 447, 463, 487, 507, 519, 549, 573, 618, 662, 675, 691, 702, 720, 751, 770, 810, 837, 841, 848, 863, 870, 884, 926, 958, 965, 970, 974, 984, 994, 1031, 1043, 1051, 1070, 1090, 1092, 1097, 1101, 1140, 1155, 1157, 1180, 1198, 1210, 1240, 1242, 1268, 1276, 1279, 1302, 1310, 1321, 1323, 1335, 1342, 1347, 1353, 1366, 1380, 1386, 1391, 1398, 1408, 1418, 1456, 1461, 1465, 1471, 1484, 1492, 1495, 1503, 1520, 1591, 1764, 3027, 3035, 3038, 3042, 3044, 3059, 3062, 3065, 3070, 3076, 3087, 3088, 3096, 3099, 3110, 3113, 3141, 3172, 3197, 3440, 3591, 3739
Zero-point energy: 927 kJ/mol
Entropy at 298.15 K (vibrations below 60 cm^-1 counted as 60): 626.8 J/(mol K)
Rotational constants (GHz): 0.327, 0.243, 0.166

### C=CCCOCOCCF, C7H13FO2

Frequencies (harmonic, cm-1): 24, 27, 52, 81, 123, 131, 173, 251, 286, 316, 364, 404, 482, 513, 630, 694, 831, 854, 871, 901, 935, 971, 1009, 1026, 1048, 1093, 1096, 1104, 1152, 1163, 1169, 1214, 1252, 1278, 1291, 1317, 1317, 1346, 1365, 1399, 1417, 1432, 1446, 1460, 1481, 1495, 1504, 1523, 1530, 1694, 3002, 3037, 3042, 3047, 3060, 3063, 3090, 3099, 3123, 3124, 3141, 3168, 3234
Zero-point energy: 519 kJ/mol
Entropy at 298.15 K (vibrations below 60 cm^-1 counted as 60): 450.1 J/(mol K)
Rotational constants (GHz): 2.381, 0.558, 0.501